Calculated positions (bohr) and forces (hartree/bohr, ±0.00018), distorted molecules. Atoms in the order of the SMILES, hydrogens last

# CO[P@@](C)(=O)OC[N+](=O)[O-]

Energy above the relaxed shape: 0.0482 hartree

Positions:
C1 -1.123 1.138 -4.790
O2 -1.439 2.295 -2.413
P3 -1.416 0.440 -0.044
C4 -2.285 2.481 2.394
O5 -2.500 -2.112 -0.261
O6 1.647 0.278 0.225
C7 2.604 -2.067 0.660
N8 2.992 -2.678 3.478
O9 1.710 -1.272 4.923
O10 4.259 -4.257 3.998
H11 -2.236 -0.466 -5.236
H12 -1.766 2.595 -6.224
H13 0.806 0.779 -5.204
H14 -2.079 1.365 4.341
H15 -4.328 2.886 2.128
H16 -1.285 4.189 2.388
H17 1.757 -3.588 -0.043
H18 4.622 -2.068 -0.027

Forces:
C1 -0.0117 0.0480 -0.0465
O2 -0.0191 -0.0157 0.0126
P3 0.0204 -0.0025 -0.0093
C4 -0.0422 -0.0437 0.0488
O5 -0.0005 0.0199 -0.0006
O6 -0.0127 -0.0114 0.0028
C7 0.0998 0.0503 0.0245
N8 -0.1460 0.1721 -0.0367
O9 0.0183 -0.0201 -0.0102
O10 0.1173 -0.1462 0.0492
H11 -0.0125 -0.0193 0.0123
H12 0.0094 -0.0145 0.0172
H13 0.0198 -0.0057 0.0020
H14 -0.0015 0.0272 -0.0449
H15 0.0117 -0.0011 0.0034
H16 0.0179 0.0212 0.0003
H17 -0.0482 -0.0580 -0.0306
H18 -0.0201 -0.0004 0.0058

# CN(C)c1cc(OC(F)(F)F)n[nH]1

Energy above the relaxed shape: 0.2170 hartree

Positions:
C1 -0.365 3.203 4.542
N2 -0.997 2.697 1.944
C3 -3.560 3.256 1.276
C4 0.074 0.656 0.754
C5 -0.241 -0.899 -1.202
C6 1.776 -2.713 -1.375
O7 1.860 -4.604 -2.757
C8 1.999 -4.179 -5.601
F9 3.870 -2.378 -6.209
F10 2.810 -6.150 -6.750
F11 0.167 -3.168 -6.249
N12 3.291 -2.288 0.455
N13 2.320 -0.200 2.186
H14 -1.332 4.812 5.070
H15 -1.070 1.361 5.915
H16 1.655 3.004 4.612
H17 -4.951 1.254 2.258
H18 -4.361 4.600 2.195
H19 -3.893 2.770 -0.765
H20 -1.798 -1.087 -2.005
H21 3.768 0.362 3.074

Forces:
C1 -0.0048 -0.1079 0.0076
N2 -0.0281 0.0173 -0.0232
C3 0.0095 -0.1907 -0.0434
C4 0.0780 0.0197 0.0856
C5 0.0877 0.0073 0.0391
C6 -0.0391 0.1353 0.0936
O7 0.0277 -0.1077 -0.1315
C8 0.1952 0.0017 0.1008
F9 -0.0001 -0.0158 0.0258
F10 -0.0205 -0.0327 0.0028
F11 -0.1882 0.0547 -0.0676
N12 0.0466 0.0106 0.0632
N13 -0.0719 -0.1043 -0.1416
H14 -0.0058 0.0372 0.0173
H15 0.0123 0.0494 -0.0333
H16 0.0051 0.0225 0.0146
H17 0.0311 0.0501 -0.0231
H18 -0.0448 0.1001 0.0442
H19 0.0011 0.0255 0.0204
H20 -0.1362 -0.0110 -0.0797
H21 0.0449 0.0387 0.0285